**Proton affinities (calculated, isolated molecules, 298.15 K, machine-learned potential, ±0.02 eV)**

C#CC(O)C(=O)OCC(C)C:

ion formed	atom	proton affinity (eV)
C#CC(O)C(=[OH+])OCC(C)C	O	8.746
C#CC(O)C(=O)[OH+]CC(C)C	O	8.003

C#CC(O)C(=O)OCC(N)=O:

ion formed	atom	proton affinity (eV)
C#CC(O)C(=O)OCC(N)=[OH+]	O	9.036

C#CC(O)C(=O)OCC=C:

ion formed	atom	proton affinity (eV)
C#CC(O)C(=[OH+])OCC=C	O	8.726
C#CC(O)C(=O)[OH+]CC=C	O	7.945

C#CC(O)C(=O)OCCC:

ion formed	atom	proton affinity (eV)
C#CC(O)C(=[OH+])OCCC	O	8.732
C#CC(O)C(=O)[OH+]CCC	O	7.969

C#CC(O)C(=O)OCCN:

ion formed	atom	proton affinity (eV)
C#CC(O)C(=O)OCC[NH3+]	N	9.562

C#CC(O)C(=O)OCCc1ccccc1:

ion formed	atom	proton affinity (eV)
C#CC(O)C(=[OH+])OCCc1ccccc1	O	8.899
C#CC([OH2+])C(=O)OCCc1ccccc1	O	8.510
C#CC(O)C(=O)[OH+]CCc1ccccc1	O	8.230

C#CC(O)C(=O)OCN:

ion formed	atom	proton affinity (eV)
C#CC(O)C(=O)OC[NH3+]	N	8.987

C#CC(O)C(=O)OCOC(C)=O:

ion formed	atom	proton affinity (eV)
C#CC(O)C(=O)OCOC(C)=[OH+]	O	8.683
C#CC(O)C(=[OH+])OCOC(C)=O	O	8.668
C#CC(O)C(=O)[OH+]COC(C)=O	O	8.020